# Geometry, computed (gas phase, Å, at the energy minimum)

24
C7H7N7O2S
C -1.6336 0.2372 -0.4250
S 3.9712 -0.7305 -0.7986
C 2.4933 0.0448 -0.6334
O 0.7711 -2.2224 -2.7464
N -0.7737 -0.2040 -1.3226
N 0.5404 1.5770 0.6564
H -2.7728 1.8523 0.3942
H -1.5374 2.3064 -0.7966
H -0.7683 2.9756 1.4149
N 1.0933 0.6803 1.3159
H -0.5256 -3.5666 -1.9700
N -1.8897 -1.9651 -0.4362
H 1.8251 0.3041 -1.4388
C -1.7663 1.6449 0.0353
C 2.2686 0.1867 0.7140
C -0.7880 1.9069 1.1889
C -0.9647 -1.5503 -1.2911
C -0.1832 -2.5260 -2.0710
H -2.9702 -0.8045 0.8562
H -0.3861 0.6411 2.5514
N 3.2370 -0.3243 1.5211
O -1.1640 1.1681 2.3063
N -2.3017 -0.8083 0.1054
N 4.2251 -0.8233 0.8698

Structure: O=Cc1n[nH]c(C[C@@H](O)/N=N/c2csnn2)n1

30
C11H11N7O
H 1.4094 0.4470 0.6785
N 0.3881 -3.1144 0.7234
H 1.3950 1.9994 -1.3133
H 2.0770 -4.5688 -1.7025
N -0.9214 0.2278 1.9322
H 2.0146 -2.2221 -3.9145
H -1.2690 0.5947 -0.7784
C 0.4878 -1.6419 -1.0227
C 1.4948 -1.9118 -3.0274
C -0.2571 1.3604 1.6220
C -1.8591 1.8150 2.8869
N -0.8286 2.3928 2.2124
C -2.8423 2.5161 3.7304
C 0.4977 1.8373 -0.7128
H -3.5797 1.8424 4.1947
N 1.1054 -4.0497 0.0012
N -1.9549 0.4982 2.7429
H 1.6151 2.1439 1.1004
H -0.7328 -0.7070 1.5743
N 0.9062 -0.6808 -2.9336
C 0.2797 -0.4679 -1.7394
H -0.0309 2.7889 -0.6510
C -0.4069 0.8134 -1.4099
N 0.0866 -1.9622 0.2398
C 1.5180 -3.7817 -1.2117
H -0.8022 1.2479 -2.3302
O -2.8615 3.7099 3.9076
C 0.9113 1.4168 0.6997
H 0.9166 -0.0004 -3.6745
C 1.2433 -2.5433 -1.8244

Structure: O=Cc1n[nH]c(CCCc2[nH]cc3cnnnc23)n1

26
C7H10BrN5O3
N 0.9817 -0.8320 0.8490
H 0.8824 1.1037 2.8903
Br -1.4271 0.8255 1.9112
C 2.0511 0.1060 0.5319
N -1.7194 -0.6156 -1.4443
O 1.8251 1.1671 2.6947
H 2.0628 0.3041 -0.5367
H -2.2205 -1.8383 0.7431
C -1.1662 -1.8566 0.9815
H -2.4752 0.0895 -3.2170
H 1.0844 1.9858 0.9413
H 0.1570 2.9180 -3.2173
O -1.3593 2.2672 -4.3989
C -0.8308 1.1505 -2.4097
O -1.5443 -3.7420 2.0369
H 2.8423 1.9892 1.1386
H -1.0137 -4.3736 2.5279
C -0.6523 2.2053 -3.4202
H 1.1451 -1.4217 1.6528
N -0.1190 0.9773 -1.3113
N -0.6131 -2.7868 1.6508
C -0.7045 -0.1102 -0.7489
C 1.9341 1.4105 1.3081
H 2.9740 -0.3999 0.8082
N -1.7844 0.2090 -2.4952
C -0.3101 -0.7317 0.5331

Structure: O=Cc1nc([C@@](Br)(/C=N/O)NCCO)n[nH]1

35
C11H12F6N4O2
C -0.2142 0.7361 0.0791
C 4.6402 0.6448 -1.8823
C -1.5360 0.8127 0.8796
N 2.5863 0.2050 -0.6323
H -2.8443 -2.1239 1.3112
N 2.9159 -1.0961 -2.4481
O -0.1557 -2.8166 -1.9051
C -1.3319 0.5527 2.3987
H -3.5526 0.0727 0.5729
H 4.7851 1.4166 -1.1294
F -3.2409 2.3554 1.4530
F -2.5182 2.4485 -0.5644
F -1.2838 3.1596 1.0506
H -0.2218 -1.4361 -0.1338
C -2.1457 2.1939 0.7063
H -2.3820 -0.5660 -0.5987
F 0.9471 -0.8882 1.4005
H 1.3112 -2.9680 -3.2938
N 1.5774 -0.6711 -0.7629
H -0.2778 0.4591 2.6313
H -3.0778 -0.5279 3.0851
C -2.5229 -0.2821 0.4430
C 1.7823 -1.4346 -1.8599
H -1.7320 1.3684 2.9944
C 3.3649 -0.0948 -1.6583
C 0.9024 -2.4941 -2.3915
H -0.8208 1.7543 -1.4806
C -2.0888 -0.7540 2.6687
C 0.4566 -0.6391 0.1486
H -1.5601 -1.4047 3.3617
F 5.6895 -0.2099 -1.8423
F 4.6377 1.2202 -3.1076
N -2.1724 -1.3702 1.3463
H 0.4925 1.4724 0.4729
O -0.4091 0.9050 -1.3128

Structure: O=Cc1nc(C(F)F)nn1[C@@H](F)[C@@H](O)[C@]1(C(F)(F)F)CCNC1